# Tautomers (computed, isolated molecules, 298.15 K, ±0.2 to 0.5 kcal/mol)

tautomer A: tautomer B | ΔH (A to B) (kcal/mol) | ΔG (A to B) (kcal/mol) | B at equilibrium (%)
- NC(O)=C1COC(CO)C1: NC(=O)C1COC(CO)C1 | -24.5 | -23.1 | >99
- N=C(O)C1COC(CO)C1: NC(=O)C1COC(CO)C1 | -13.8 | -13.7 | >99
- OC=CC=S: O=CC=CS | 0.1 | -0.4 | 67
- O=CCC=S: O=CC=CS | -7.1 | -6.0 | >99
- CS(=O)(=O)c1cc[nH]c(=N)n1: CS(=O)(=O)c1ccnc(N)n1 | -16.9 | -16.8 | >99
- CS(=O)(=O)c1ccnc(=N)[nH]1: CS(=O)(=O)c1ccnc(N)n1 | -19.4 | -19.3 | >99
- S=C1CC=c2ccc(Br)cc2=N1: Sc1ccc2ccc(Br)cc2n1 | -38.5 | -38.2 | >99
- S=c1ccc2ccc(Br)cc2[nH]1: Sc1ccc2ccc(Br)cc2n1 | 1.7 | 1.4 | 9